Bond strengths of FC1CCC(S)CC1, calculated (isolated molecules, 298.15 K, ±0.5 kcal/mol)

{"bond": "C-S", "radicals_formed": "FC1CC[CH]CC1 + [SH] (sulfanyl radical)", "bond_dissociation_enthalpy_kcal_per_mol": 75.0}
{"bond": "S-H", "radicals_formed": "FC1CCC([S])CC1 + [H] (hydrogen atom)", "bond_dissociation_enthalpy_kcal_per_mol": 87.7}
{"bond": "C-H", "radicals_formed": "FC1CC[C](S)CC1 + [H] (hydrogen atom)", "bond_dissociation_enthalpy_kcal_per_mol": 93.4}
{"bond": "C-H", "radicals_formed": "F[C]1CCC(S)CC1 + [H] (hydrogen atom)", "bond_dissociation_enthalpy_kcal_per_mol": 98.6}
{"bond": "C-H", "radicals_formed": "FC1C[CH]C(S)CC1 + [H] (hydrogen atom)", "bond_dissociation_enthalpy_kcal_per_mol": 99.5}
{"bond": "C-H", "radicals_formed": "FC1[CH]CC(S)CC1 + [H] (hydrogen atom)", "bond_dissociation_enthalpy_kcal_per_mol": 100.2}
{"bond": "C-F", "radicals_formed": "[F] (fluorine atom) + SC1CC[CH]CC1", "bond_dissociation_enthalpy_kcal_per_mol": 115.3}